Conformers (computed, isolated molecules, atoms numbered as in the SMILES, hydrogens last, machine-learned potential, ±0.004 eV)

C=C[C@@H]1C[C@@]2(B(O)O)CCC[C@H](/N=N\c3cnsc3S)[C@H]2S1

conformer: shape, relative energy (eV)
1: C1-C2-C3-C4 -123°; C4-C5-B6-O7 107°; C5-B6-O7-H29 7°; C5-B6-O8-H30 178°; C11-C12-N13-N14 147°; C4 on C5 equatorial; B6 on C5 axial; N13 on C12 axial; S22 on C21 axial, 0.000
2: C1-C2-C3-C4 -124°; C4-C5-B6-O7 116°; C5-B6-O7-H29 -179°; C5-B6-O8-H30 -179°; C11-C12-N13-N14 89°; C4 on C5 equatorial; B6 on C5 axial; N13 on C12 axial; S22 on C21 axial, 0.146
3: C1-C2-C3-C4 -123°; C4-C5-B6-O7 -67°; C5-B6-O7-H29 -180°; C5-B6-O8-H30 -180°; C11-C12-N13-N14 148°; C4 on C5 equatorial; B6 on C5 axial; N13 on C12 axial; S22 on C21 axial, 0.163

C=C[C@@H]1C[C@@]2(C(=O)O)CCN[C@H]2N1

1: C1-C2-C3-C4 -120°; C4-C5-C6-O7 -142°; C5-C6-O8-H20 177°, 0.000
2: C1-C2-C3-C4 -119°; C4-C5-C6-O7 -156°; C5-C6-O8-H20 178°, 0.014
3: C1-C2-C3-C4 120°; C4-C5-C6-O7 14°; C5-C6-O8-H20 -179°, 0.022
4: C1-C2-C3-C4 -9°; C4-C5-C6-O7 131°; C5-C6-O8-H20 -178°, 0.024
5: C1-C2-C3-C4 125°; C4-C5-C6-O7 18°; C5-C6-O8-H20 -178°, 0.043

C=C[C@@H]1C[C@@]2(C(C)=O)CC[C@@H](C(F)(F)F)[C@H]12

1: C1-C2-C3-C4 -36°; C4-C5-C6-C7 59°; C10-C11-C12-F13 -63°, 0.000
2: C1-C2-C3-C4 -128°; C4-C5-C6-C7 63°; C10-C11-C12-F13 57°, 0.003
3: C1-C2-C3-C4 136°; C4-C5-C6-C7 -156°; C10-C11-C12-F13 -61°, 0.120

C=C[C@@H]1C[C@]2(C(N)=O)[C@@H](S(N)(=O)=O)NN[C@@]12O

1: C1-C2-C3-C4 -124°; C4-C5-C6-N7 116°; C5-C6-N7-H24 172°; C5-C9-S10-N11 -48°; C9-S10-N11-H27 -147°; hydrogen bond N11-H···O8 2.00 Å; hydrogen bond N14-H···O13 2.28 Å, 0.000
2: C1-C2-C3-C4 137°; C4-C5-C6-N7 117°; C5-C6-N7-H24 6°; C5-C9-S10-N11 -46°; C9-S10-N11-H27 82°; hydrogen bond N11-H···O8 2.04 Å; hydrogen bond N14-H···O13 2.25 Å, 0.014
3: C1-C2-C3-C4 -125°; C4-C5-C6-N7 -68°; C5-C6-N7-H24 -19°; C5-C9-S10-N11 -169°; C9-S10-N11-H27 68°; hydrogen bond N15-H···O8 2.03 Å, 0.168

C=C[C@@H]1C[C@]2(C(N)=O)[C@@H](S(N)(=O)=O)NN[C@]12O

1: C1-C2-C3-C4 -123°; C4-C5-C6-N7 75°; C5-C6-N7-H24 23°; C5-C9-S10-N11 -92°; C9-S10-N11-H27 -79°; hydrogen bond N7-H···O17 2.07 Å; hydrogen bond N11-H···O8 1.97 Å; hydrogen bond O17-H···O12 2.16 Å, 0.000
2: C1-C2-C3-C4 -17°; C4-C5-C6-N7 75°; C5-C6-N7-H24 23°; C5-C9-S10-N11 -92°; C9-S10-N11-H27 -79°; hydrogen bond N7-H···O17 2.08 Å; hydrogen bond N11-H···O8 1.98 Å; hydrogen bond O17-H···O13 2.14 Å, 0.034
3: C1-C2-C3-C4 -124°; C4-C5-C6-N7 72°; C5-C6-N7-H24 177°; C5-C9-S10-N11 -99°; C9-S10-N11-H27 71°; hydrogen bond N7-H···O17 2.09 Å; hydrogen bond N11-H···O8 2.04 Å; hydrogen bond O17-H···O12 2.14 Å, 0.061
4: C1-C2-C3-C4 -126°; C4-C5-C6-N7 90°; C5-C6-N7-H24 25°; C5-C9-S10-N11 -94°; C9-S10-N11-H27 -155°; hydrogen bond N7-H···O17 1.95 Å; hydrogen bond N11-H···O8 2.04 Å, 0.281
5: C1-C2-C3-C4 -143°; C4-C5-C6-N7 -46°; C5-C6-N7-H24 -170°; C5-C9-S10-N11 -168°; C9-S10-N11-H27 125°; hydrogen bond O17-H···O8 2.00 Å, 0.310

C=C[C@@H]1C[C@@]2(/C=C/c3c[nH]cn3)CC[C@@H]2C[C@H]1Sc1ccn[nH]1

1: C1-C2-C3-C4 -97°; C4-C5-C6-C7 8°; C6-C7-C8-C9 180°; C16-C17-S18-C19 65°; C17-S18-C19-C20 84°, 0.000
2: C1-C2-C3-C4 -112°; C4-C5-C6-C7 71°; C6-C7-C8-C9 -179°; C16-C17-S18-C19 -175°; C17-S18-C19-C20 71°; C2 on C3 axial; C6 on C5 axial; C13 on C5 equatorial; C14 on C15 equatorial; S18 on C17 axial, 0.050
3: C1-C2-C3-C4 -106°; C4-C5-C6-C7 65°; C6-C7-C8-C9 -179°; C16-C17-S18-C19 -57°; C17-S18-C19-C20 -78°; C2 on C3 axial; C6 on C5 axial; C13 on C5 equatorial; C14 on C15 equatorial; S18 on C17 axial, 0.053
4: C1-C2-C3-C4 138°; C4-C5-C6-C7 76°; C6-C7-C8-C9 177°; C16-C17-S18-C19 -175°; C17-S18-C19-C20 73°; C2 on C3 axial; C6 on C5 axial; C13 on C5 equatorial; C14 on C15 equatorial; S18 on C17 axial, 0.066
5: C1-C2-C3-C4 140°; C4-C5-C6-C7 78°; C6-C7-C8-C9 12°; C16-C17-S18-C19 -64°; C17-S18-C19-C20 94°; C2 on C3 axial; C6 on C5 axial; C13 on C5 equatorial; C14 on C15 equatorial; S18 on C17 axial, 0.101